**Calculated enthalpies of homolysis (gas phase, 298.15 K, some bonds left out, machine-learned potential, ±0.02 eV)**

C#CCCC(O)C#N:

| bond | radicals formed | enthalpy of homolysis (eV) |
| --- | --- | --- |
| C-C | C#CC[CH2] + N#C[CH]O | 3.466 |
| C-C | C#C[CH2] + [CH2]C(O)C#N | 3.522 |
| C-O | C#CCC[CH]C#N + [OH] | 3.713 |
| C-H | C#CCC[C](O)C#N + [H] | 3.758 |
| C-H | C#C[CH]CC(O)C#N + [H] | 3.880 |
| C-H | C#CC[CH]C(O)C#N + [H] | 4.405 |
| O-H | C#CCCC([O])C#N + [H] | 4.676 |
| C-C | C#CCC[CH]O + [C]#N | 4.900 |
| C-C | [C]#C + [CH2]CC(O)C#N | 5.436 |
| C-H | [C]#CCCC(O)C#N + [H] | 5.788 |

O=C(CCCCO)OO:

| bond | radicals formed | enthalpy of homolysis (eV) |
| --- | --- | --- |
| O-O | [O]C(=O)CCCCO + [OH] | 1.987 |
| C-O | O=[C]CCCCO + [O]O | 3.583 |
| C-C | [CH2]C(=O)OO + [CH2]CCO | 3.775 |
| C-C | [CH2]CCC(=O)OO + [CH2]O | 3.791 |
| C-C | [CH2]CC(=O)OO + [CH2]CO | 3.933 |
| C-H | O=C([CH]CCCO)OO + [H] | 4.091 |
| C-O | [CH2]CCCC(=O)OO + [OH] | 4.102 |
| C-H | O=C(CCC[CH]O)OO + [H] | 4.121 |
| O-H | [O]OC(=O)CCCCO + [H] | 4.205 |
| C-H | O=C(C[CH]CCO)OO + [H] | 4.263 |
| C-H | O=C(CC[CH]CO)OO + [H] | 4.297 |
| O-H | [O]CCCCC(=O)OO + [H] | 4.589 |